Heats of reaction (computed, gas phase, 298.15 K, ±2 kJ/mol):

reaction: type; reaction enthalpy (kJ/mol); ΔG (kJ/mol); log10 K
C=Cc1cscc1Cl + Br (hydrogen bromide) ⇌ Clc1cscc1CCBr: addition of hydrogen bromide to the C=C bond; -68; -21; 3.7
Cc1nnno1 + ClCl (chlorine) ⇌ ClCc1nnno1 + Cl (hydrogen chloride): chlorination of a saturated carbon; -88; -87; 15.2
CSC1=CC(Br)C1 + Cl (hydrogen chloride) ⇌ CSC1=CC(Cl)C1 + Br (hydrogen bromide): exchange of bromine for chlorine; 9; 9; -1.6
COC(C)([SiH3])OC + ClCl (chlorine) ⇌ COC([SiH3])(CCl)OC + Cl (hydrogen chloride): chlorination of a saturated carbon; -110; -109; 19.1